Tautomeric equilibria, computed (gas phase, 298.15 K, machine-learned potential, ±0.02 eV):

{"tautomer_a": "O=CNC(B(O)O)C(=O)O", "tautomer_b": "O=CNC(B(O)O)=C(O)O", "delta_h_a_to_b_ev": 0.514, "delta_g_a_to_b_ev": 0.537}
{"tautomer_a": "O=CNC(B(O)O)C(=O)O", "tautomer_b": "OC=NC(B(O)O)=C(O)O", "delta_h_a_to_b_ev": 1.131, "delta_g_a_to_b_ev": 1.117}
{"tautomer_a": "O=CNC(B(O)O)C(=O)O", "tautomer_b": "O=C(O)C(N=CO)B(O)O", "delta_h_a_to_b_ev": 0.708, "delta_g_a_to_b_ev": 0.686}
{"tautomer_a": "COCC(=O)Nc1cccc(C(C)C)c1", "tautomer_b": "COCC(O)=Nc1cccc(C(C)C)c1", "delta_h_a_to_b_ev": 0.661, "delta_g_a_to_b_ev": 0.679}
{"tautomer_a": "COCC(=O)Nc1cccc(C(C)C)c1", "tautomer_b": "COC=C(O)Nc1cccc(C(C)C)c1", "delta_h_a_to_b_ev": 1.109, "delta_g_a_to_b_ev": 1.109}